**Electron affinities of radicals (calculated, isolated molecules, 298.15 K, ±0.5 kcal/mol)**

| radical | anion | electron affinity (kcal/mol) |
| --- | --- | --- |
| CC[CH]C(=O)CC=O | CC[CH-]C(=O)CC=O | 49.9 |
| CCCC(=O)[CH]C=O | CCCC(=O)[CH-]C=O | 66.6 |